**Calculated electron affinities of radicals (isolated molecules, 298.15 K, machine-learned potential, ±0.6 kcal/mol)**

radical: anion, electron affinity (kcal/mol)
COC(=O)[CH]CCC1CCCOC1Br: COC(=O)[CH-]CCC1CCCOC1Br, 44.5